**Enthalpies of isomers (calculated, gas phase, 298.15 K)**

C14H18O2S2 (±0.3 kcal/mol):

isomer: relative enthalpy (kcal/mol)
O=C(O[C@H]1C[C@H]2CCCCC[C@@H]2S1)c1cccs1: 2.1
O=C(O[C@H]1C[C@H]2CCCCC[C@H]2S1)c1cccs1: 1.1
O=C(O[C@H]1C[C@@H]2CCCCC[C@H]2S1)c1cccs1: 0.1
O=C(O[C@H]1C[C@@H]2CCCCC[C@@H]2S1)c1cccs1: 0.0

C11H13F3O3 (±0.3 kcal/mol):

OCC[C@H](O)[C@H](O)c1ccc(C(F)(F)F)cc1: 0.1
OCC[C@H](O)[C@@H](O)c1ccc(C(F)(F)F)cc1: 0.0

C10H16O3S (±0.2 kcal/mol):

CC(=O)[C@H]1C[C@H]2[C@H]1CC[C@@H]2S(C)(=O)=O: 21.3
CC(=O)[C@H]1C[C@H]2[C@H]1CC[C@H]2S(C)(=O)=O: 20.8
CC(=O)[C@H]1C[C@H]2[C@@H]1CC[C@H]2S(C)(=O)=O: 0.9
CC(=O)[C@H]1C[C@H]2[C@@H]1CC[C@@H]2S(C)(=O)=O: 0.0

C11H15NO2 (±0.2 kcal/mol):

Nc1ccc(/C=C/OCCCO)cc1: 0.4
Nc1ccc(/C=C\OCCCO)cc1: 0.0

C11H10N2O3 (±0.7 kcal/mol):

C#CCOC(=N)Cc1ccc([N+](=O)[O-])cc1: 100.9
C#CCC(=N)OCc1ccc([N+](=O)[O-])cc1: 98.5
O=C(NOc1ccccc1)Nc1ccco1: 34.1
O=C(O)[C@H](Nc1ccncc1)c1ccco1: 0.0

C11H12OS (±0.6 kcal/mol):

C1=C(c2cccs2)[C@H]([C@@H]2CO2)CC1: 7.1
C=C(/C=C/SC)Oc1ccccc1: 0.0